Enthalpies of isomers (computed, gas phase, 298.15 K)

C3H5N3 (±0.16 kcal/mol)

isomer: ΔH relative to the lowest isomer listed (kcal/mol)
- N#CC/C=N/N: 0.0
- N#CC/C=N\N: 0.7

C17H16N2O3 (±0.3 kcal/mol)

- COC(=O)c1cc(C(=O)[C@H]2C[C@@H]3CC[C@@H]32)c2nccnc2c1: 0.0
- COC(=O)c1cc(C(=O)[C@H]2C[C@H]3CC[C@H]32)c2nccnc2c1: 0.0

C13H18N3O2P (±0.3 kcal/mol)

- CP(C)[C@H]1OC[C@H]2C[C@@H](/N=N/c3cccnc3)O[C@H]21: 0.4
- CP(C)[C@H]1OC[C@H]2C[C@H](/N=N/c3cccnc3)O[C@H]21: 0.0

C10H9Cl (±0.2 kcal/mol)

- Cl/C=C/C=C/c1ccccc1: 0.6
- Cl/C=C\C=C/c1ccccc1: 2.4
- Cl/C=C\C=C\c1ccccc1: 0.0
- Cl/C=C/C=C\c1ccccc1: 2.9

C12H20N6O2 (±0.3 kcal/mol)

- C(=N/COc1nnn[nH]1)/[C@H]1CCOC[C@@H]2CNCC[C@@H]21: 0.6
- C(=N/COc1nnn[nH]1)/[C@H]1CCOC[C@H]2CNCC[C@@H]21: 0.0
- C(=N/COc1nnn[nH]1)/[C@H]1CCOC[C@@H]2CNCC[C@H]21: 0.7
- C(=N/COc1nnn[nH]1)/[C@H]1CCOC[C@H]2CNCC[C@H]21: 2.7

C6H11ClO2 (±0.4 kcal/mol)

- CCCC(=O)C[C@H](O)Cl: 0.0
- C=CC[C@H](O)[C@@H](O)CCl: 18.8
- O[C@H](Cl)[C@H](O)CC1CC1: 22.0
- C=C(C)[C@](O)(CCl)OC: 21.2
- C=C(C)C[C@H](O)[C@H](O)Cl: 13.1
- C=C(C)[C@H](O)[C@H](O)CCl: 16.3

C8H17N5O2Si (±0.3 kcal/mol)

- CC[Si](C)(C)n1nnc(O[C@H](C)/C=N\O)n1: 0.0
- CC[Si](C)(C)n1nnc(O[C@H](C)/C=N/O)n1: 0.1

C11H13ClN2O (±0.7 kcal/mol)

- COc1ccc(C[C@](N)(C#N)CCl)cc1: 9.6
- C=C[C@H](N)C(=O)NCc1ccc(Cl)cc1: 0.0